## Isomers of C16H22ClNO2S (computed, gas phase, 298.15 K, machine-learned potential, ±1.3 kJ/mol)

isomer: ΔH relative to the lowest isomer listed (kJ/mol)
CS[C@@H]1CCN(C)C[C@@H](CC(=O)c2ccccc2Cl)CO1: 2
CS[C@@H]1CCN(C)C[C@H](CC(=O)c2ccccc2Cl)CO1: 0